## Bond lengths and angles of C[Si](C)(C)[C@@H]1C(=O)NC(=O)[C@H]1c1ccc(F)cc1 (calculated, gas phase, atoms numbered as in the SMILES, hydrogens last)

bond,length (Å)
C1-Si2,1.858
Si2-C3,1.866
Si2-C4,1.866
Si2-C5,1.906
C5-C6,1.504
C6=O7,1.208
C6-N8,1.389
N8-C9,1.381
C9=O10,1.204
C9-C11,1.531
C11-C12,1.511
C12:C13,1.395
C13:C14,1.389
C14:C15,1.383
C15-F16,1.342
C15:C17,1.382
C17:C18,1.390
C11-C5,1.539
C18:C12,1.393

angle,value (degrees)
C1-Si2-C3,111.4
C1-Si2-C4,110.8
C1-Si2-C5,108.9
C3-Si2-C4,110.9
C3-Si2-C5,107.4
C4-Si2-C5,107.4
Si2-C5-C6,109.5
Si2-C5-C11,113.2
C6-C5-C11,105.2
C5-C6-O7,128.4
C5-C6-N8,107.4
O7-C6-N8,124.2
C6-N8-C9,114.5
N8-C9-O10,125.7